Geometry (calculated, isolated molecules, Å, at the energy minimum)

24
C10H10N2O2
C 0.099 0.444 0.376
C -0.002 0.514 -1.016
C 2.512 0.538 0.149
H 3.491 0.529 0.609
O -2.987 -3.444 -0.800
C 1.128 0.602 -1.813
H 4.366 0.994 -1.595
C -2.159 -0.573 0.992
C -1.105 0.407 1.237
H 3.405 1.045 -2.953
H 1.479 0.388 2.015
H -3.071 -0.484 1.567
H -0.498 1.994 2.497
O -4.191 -2.351 0.639
N 3.540 0.637 -2.044
H -0.977 0.523 -1.483
C -2.067 -1.590 0.133
C 1.375 0.457 0.940
C -1.249 1.250 2.275
H 1.025 0.664 -2.889
C 2.403 0.615 -1.241
H -2.120 1.200 2.914
H -1.231 -1.836 -0.498
N -3.169 -2.524 -0.011

Structure: C=C(/C=C/[N+](=O)[O-])c1ccc(N)cc1

24
C10H10N2O2
H -1.590 0.328 4.153
H -0.248 1.725 -0.843
C -0.929 1.445 1.159
C -0.386 -0.365 -0.359
C -1.254 0.536 2.165
H -0.604 -2.330 0.473
O 2.945 1.712 -0.208
C 0.039 -0.838 -1.694
H 0.996 -0.136 -3.513
C -0.497 0.998 -0.081
H 2.843 1.076 -2.609
H -1.420 1.902 3.653
C -0.556 -1.881 -2.296
H -1.357 -2.422 -1.813
N 2.537 0.617 -0.578
C 1.097 -0.135 -2.434
C -1.145 -0.830 1.894
C -0.716 -1.269 0.652
H -1.383 -1.549 2.667
O 2.448 -0.380 0.121
H -0.243 -2.213 -3.276
C 2.166 0.522 -1.981
N -1.730 0.979 3.399
H -1.013 2.507 1.349

Structure: C=C(/C=C\[N+](=O)[O-])c1ccc(N)cc1

29
C11H15NOS
C -0.958 -0.699 -1.078
H -1.154 -0.577 -2.144
S -2.568 -0.484 -0.243
C 1.661 1.321 0.828
H 2.548 3.177 0.216
H 0.849 -3.008 1.370
H 2.260 -2.048 0.864
H -2.360 1.886 -0.642
O 0.860 -2.287 -0.562
H -4.042 1.334 -0.505
C 0.254 1.427 -1.551
C -0.517 -2.164 -0.828
H 1.073 -1.523 3.292
C 0.760 0.307 0.522
H 1.283 3.276 -1.915
H -3.146 1.051 -2.007
C 1.848 2.394 -0.039
H -1.102 -2.605 -0.012
H -0.714 -2.747 -1.725
C 1.143 2.450 -1.232
H 0.710 0.055 3.243
H 2.223 1.257 1.748
C 0.045 0.355 -0.686
C 1.176 -2.124 0.805
H -0.285 1.458 -2.490
N 1.185 -0.683 2.738
C -3.064 1.106 -0.923
C 0.556 -0.874 1.434
H -0.525 -1.030 1.522

Structure: CS[C@@H]1COC[C@@H](N)c2ccccc21

27
C12H13NS
N -0.341 -2.199 1.163
H -2.265 -1.259 1.037
H -1.807 -2.320 -0.300
H -1.786 0.081 -0.851
C 1.746 -1.681 -2.993
C 0.084 -0.107 -2.700
C -0.362 0.667 0.595
C 0.996 0.764 0.894
C 0.027 -0.733 -1.484
C -0.914 -0.369 -0.369
H -0.632 -3.081 1.560
H -0.566 0.717 -2.957
C 0.554 2.538 2.471
H 0.909 3.263 3.189
H -0.060 -1.599 1.928
C -0.803 2.452 2.176
C -1.427 -1.585 0.411
H 1.259 -0.286 -4.570
H -1.508 3.110 2.664
C 1.070 -0.645 -3.570
H 1.702 0.117 0.392
C 1.450 1.693 1.827
S 1.195 -2.002 -1.403
C -1.253 1.522 1.247
H 2.535 -2.277 -3.421
H -2.310 1.462 1.016
H 2.506 1.756 2.046

Structure: NC[C@@H](c1ccccc1)c1cccs1

26
C5H9B2F2NO7
H 1.561 -0.263 -2.583
O -0.488 -1.772 -2.591
N 0.332 -0.033 0.369
C 0.040 1.170 2.624
H -2.029 1.367 3.373
F -1.088 -0.828 1.985
H 0.808 1.858 2.287
F -1.191 2.285 0.321
O 2.246 -0.519 -0.741
C 1.674 -0.215 0.285
H 0.381 0.614 3.490
B -0.314 -1.581 -1.266
H -1.387 2.920 2.773
H -0.122 -3.436 -0.802
O -0.162 -2.581 -0.371
C -1.601 1.339 1.231
O -0.563 -1.100 -4.816
B 0.060 -1.015 -3.612
C -1.357 1.841 2.663
O -0.341 -0.254 -0.820
H -2.570 0.949 0.937
H -0.107 -0.578 -5.477
C -0.481 0.306 1.469
H 3.226 -0.182 1.284
O 2.291 -0.028 1.459
O 1.181 -0.264 -3.471

Structure: O=C(O)N(OB(O)OB(O)O)[C@@]1(F)CC[C@H]1F